Calculated electron affinities of radicals (gas phase, 298.15 K, from a machine-learned potential, ±2 kJ/mol)

radical: anion, electron affinity (kJ/mol)
O=C([CH]S)OC(=O)CCCO: O=C([CH-]S)OC(=O)CCCO, 238
O=C(O)CC(=O)OC(=O)[CH]C1CCC1: O=C(O)CC(=O)OC(=O)[CH-]C1CCC1, 251
O=C([CH]C1CO1)OC(=O)C[SiH3]: O=C([CH-]C1CO1)OC(=O)C[SiH3], 263
O=C([CH]C1CCC1)OC(=O)COC(F)(F)F: O=C([CH-]C1CCC1)OC(=O)COC(F)(F)F, 264
O=C([CH]OC(F)(F)F)OC(=O)CC1CCC1: O=C([CH-]OC(F)(F)F)OC(=O)CC1CCC1, 270
O=C([CH]c1ccc(Cl)cc1)OC(=O)CC(F)(F)F: O=C([CH-]c1ccc(Cl)cc1)OC(=O)CC(F)(F)F, 278
O=C([CH]CCO)OC(=O)CS: O=C([CH-]CCO)OC(=O)CS, 284
O=C([CH][SiH3])OC(=O)CCF: O=C([CH-][SiH3])OC(=O)CCF, 296
O=C([CH][SiH3])OC(=O)CC1CO1: O=C([CH-][SiH3])OC(=O)CC1CO1, 298
O=C(O)[CH]C(=O)OC(=O)CC1CCC1: O=C(O)[CH-]C(=O)OC(=O)CC1CCC1, 321
O=C([CH]C(F)(F)F)OC(=O)Cc1ccc(Cl)cc1: O=C([CH-]C(F)(F)F)OC(=O)Cc1ccc(Cl)cc1, 342
[O]C(=O)CC(=O)OC(=O)CC1CCC1: O=C([O-])CC(=O)OC(=O)CC1CCC1, 409